Geometry of CC(C)(C)[C@@H]1C[C@H](c2ccccc2)CC[C@H]1Cl, C16H23Cl, computed (isolated molecules, Å, at the energy minimum)

Rotational constants (GHz): 0.803, 0.220, 0.193

40
CC(C)(C)[C@@H]1C[C@H](c2ccccc2)CC[C@H]1Cl C16H23Cl
C 1.81 2.60 2.33
C 1.53 1.18 1.83
C 0.65 0.52 2.91
C 2.84 0.39 1.75
C 0.79 1.21 0.45
C -0.10 -0.04 0.24
C -0.91 -0.01 -1.06
C -1.83 -1.20 -1.16
C -3.21 -1.02 -1.25
C -4.06 -2.11 -1.35
C -3.55 -3.40 -1.38
C -2.18 -3.60 -1.29
C -1.32 -2.51 -1.19
C 0.03 0.11 -2.25
C 0.90 1.35 -2.09
C 1.69 1.31 -0.79
Cl 2.75 2.77 -0.80
H 2.28 2.55 3.31
H 0.87 3.15 2.44
H 2.46 3.15 1.66
H -0.33 0.99 2.96
H 1.13 0.65 3.88
H 0.52 -0.55 2.74
H 3.57 0.89 1.11
H 2.67 -0.62 1.37
H 3.27 0.30 2.75
H 0.13 2.08 0.45
H 0.53 -0.94 0.26
H -0.80 -0.13 1.07
H -1.54 0.89 -1.03
H -3.61 -0.02 -1.23
H -5.13 -1.95 -1.42
H -4.22 -4.25 -1.46
H -1.77 -4.60 -1.31
H -0.25 -2.67 -1.13
H 0.66 -0.78 -2.32
H -0.54 0.17 -3.18
H 1.61 1.43 -2.92
H 0.28 2.25 -2.10
H 2.38 0.47 -0.80